Calculated vibrations (gas phase, harmonic)

CC(=O)C/C=C/C=C\C=C\[SiH3], C9H14OSi

Harmonic vibrations (cm^-1): 22, 33, 63, 81, 83, 120, 138, 151, 178, 195, 258, 287, 333, 377, 443, 468, 487, 575, 622, 649, 690, 754, 805, 825, 852, 857, 877, 948, 954, 964, 966, 976, 1003, 1024, 1027, 1049, 1116, 1158, 1185, 1210, 1237, 1276, 1299, 1320, 1356, 1366, 1398, 1441, 1455, 1474, 1486, 1601, 1657, 1698, 1780, 2242, 2246, 2249, 3005, 3044, 3074, 3114, 3120, 3145, 3154, 3163, 3166, 3171, 3175
Zero-point energy: 525 kJ/mol
Entropy at 298.15 K (vibrations below 60 cm^-1 counted as 60): 499.7 J/(mol K)
Rotational constants (GHz): 2.094, 0.245, 0.226

N#CN1CCO[C@H](F)C1, C5H7FN2O

Harmonic vibrations (cm^-1): 75, 114, 205, 236, 332, 384, 417, 516, 530, 580, 620, 749, 782, 850, 891, 951, 1025, 1044, 1068, 1113, 1175, 1199, 1205, 1278, 1301, 1372, 1376, 1387, 1403, 1420, 1433, 1477, 1488, 1511, 2276, 3058, 3066, 3067, 3110, 3134, 3140, 3146
Zero-point energy: 332 kJ/mol
Entropy at 298.15 K (vibrations below 60 cm^-1 counted as 60): 364.1 J/(mol K)
Rotational constants (GHz): 2.537, 1.563, 1.289

COC(=O)[C@H](F)Cl, C3H4ClFO2

Harmonic vibrations (cm^-1): 46, 114, 148, 200, 238, 327, 362, 501, 700, 735, 836, 888, 1065, 1120, 1186, 1222, 1284, 1345, 1366, 1484, 1498, 1506, 1811, 3072, 3151, 3157, 3193
Zero-point energy: 195 kJ/mol
Entropy at 298.15 K (vibrations below 60 cm^-1 counted as 60): 365.2 J/(mol K)
Rotational constants (GHz): 3.503, 1.419, 1.323